**Electron affinities of radicals, computed (gas phase, 298.15 K, ±0.019 eV)**

radical: anion; electron affinity (eV)
CC(=N)O[CH]C#N: CC(=N)O[CH-]C#N; 1.761